Distorted molecules, computed forces (eV/Å, ±0.009) and positions (Å). Atoms in the order of the SMILES, hydrogens last

# CC#C[C@H]1COC(=O)[C@@H]1N

Energy above the relaxed shape: 2.233 eV

atom Fx Fy Fz x y z
C1 0.032 -0.043 -0.004 -0.078 -3.635 0.125
C2 -0.007 0.080 -0.003 -0.267 -2.193 0.009
C3 -0.133 -0.122 0.026 -0.427 -1.002 -0.098
C4 -0.316 -1.103 -0.177 -0.600 0.440 -0.197
C5 -1.419 -1.296 0.614 -1.290 1.065 1.018
O6 -2.972 -1.939 1.649 -0.907 2.450 0.992
C7 7.660 14.445 -2.689 0.122 2.389 0.313
O8 -2.951 -6.866 0.913 0.751 3.659 0.086
C9 0.403 -3.356 -0.720 0.697 1.248 -0.229
N10 -0.144 0.244 0.126 1.305 1.381 -1.531
H11 -0.003 0.009 -0.007 -0.152 -3.951 1.164
H12 -0.003 0.008 0.000 -0.831 -4.170 -0.449
H13 -0.020 0.011 0.007 0.903 -3.925 -0.248
H14 0.016 0.025 0.000 -1.157 0.693 -1.102
H15 -0.016 -0.081 0.038 -2.373 1.018 0.974
H16 -0.009 0.043 0.004 -0.938 0.615 1.946
H17 0.026 -0.133 0.009 1.369 0.851 0.544
H18 -0.049 -0.059 0.127 1.932 0.613 -1.721
H19 -0.097 0.129 0.086 1.839 2.241 -1.561

# N/C=C\C=N\c1ccc(Cl)cc1

Energy above the relaxed shape: 2.797 eV

atom Fx Fy Fz x y z
N1 -3.556 -7.167 -0.004 0.236 3.136 -1.370
C2 -3.520 -2.933 -3.121 -0.681 2.725 -2.223
C3 1.191 0.730 1.350 -1.252 1.425 -2.282
C4 2.839 1.513 1.500 -0.922 0.372 -1.351
N5 -1.587 -1.556 -0.817 0.045 0.564 -0.421
C6 -9.252 1.764 -2.324 0.318 -0.567 0.467
C7 -3.845 2.971 -2.186 -0.732 -1.352 1.037
C8 -0.572 -1.989 1.198 -0.495 -2.277 1.970
C9 2.369 0.836 -1.800 0.811 -2.476 2.368
Cl10 0.512 -0.510 0.670 1.097 -3.736 3.467
C11 -2.864 -3.812 4.260 1.921 -1.744 1.695
C12 9.477 2.493 -1.198 1.491 -0.809 0.848
H13 0.336 -1.188 0.910 0.601 2.517 -0.704
H14 3.629 9.427 -0.779 0.530 3.944 -1.463
H15 1.783 -0.065 2.178 -1.179 3.305 -3.114
H16 -0.197 0.452 -0.236 -1.937 1.138 -3.056
H17 -0.490 -0.464 -0.087 -1.345 -0.606 -1.455
H18 3.374 -0.513 0.069 -1.926 -1.111 0.843
H19 1.027 0.817 -0.032 -1.330 -2.930 2.329
H20 0.300 0.463 -0.507 2.892 -2.007 2.081
H21 -0.955 -1.271 0.954 2.265 -0.111 0.341

# C=C[C@H](CC#N)S/C=C/CC

Energy above the relaxed shape: 1.816 eV

atom Fx Fy Fz x y z
C1 -0.073 0.001 0.070 -1.713 1.691 0.991
C2 0.524 0.396 1.154 -0.480 2.191 0.919
C3 -0.606 0.402 2.336 0.415 2.148 -0.280
C4 5.904 -0.382 -6.148 -0.475 1.707 -1.344
C5 -1.957 0.958 0.601 -1.314 2.596 -2.017
N6 0.064 0.238 -0.500 -2.142 3.323 -2.368
S7 -0.237 -0.021 -0.278 1.881 1.111 0.063
C8 0.004 0.000 0.014 1.107 -0.439 0.350
C9 0.008 -0.024 -0.024 1.523 -1.556 -0.252
C10 0.023 0.003 0.015 1.002 -2.933 0.033
C11 -0.015 -0.007 -0.018 -0.121 -3.001 1.054
H12 -0.034 0.001 0.075 -2.206 1.228 0.147
H13 0.015 0.013 0.010 -2.278 1.755 1.909
H14 -0.099 0.006 0.171 -0.038 2.649 1.794
H15 -0.174 -0.078 -0.246 0.852 3.137 -0.433
H16 -2.345 0.046 2.199 0.505 1.640 -2.363
H17 -0.986 -1.586 0.548 -0.658 0.688 -1.460
H18 -0.014 0.009 0.013 0.323 -0.448 1.096
H19 0.001 0.000 0.002 2.308 -1.480 -0.997
H20 -0.015 0.015 -0.007 1.840 -3.554 0.363
H21 0.002 0.001 -0.005 0.672 -3.373 -0.912
H22 0.001 0.001 0.004 -0.982 -2.414 0.733
H23 0.003 0.003 0.009 0.201 -2.623 2.023
H24 0.006 0.004 0.003 -0.452 -4.029 1.188